Bond dissociation enthalpy by substituent (computed, gas phase, 298.15 K, ±2 kJ/mol)

{"substituent": "methylsulfonyl", "molecule": "CSC(=O)CCC(=O)S(C)(=O)=O", "product": "CS[C]=O + [CH2]CC(=O)S(C)(=O)=O", "bond_dissociation_enthalpy_kj_per_mol": 349}
{"substituent": "trifluoromethoxy", "molecule": "CSC(=O)CCC(=O)OC(F)(F)F", "product": "CS[C]=O + [CH2]CC(=O)OC(F)(F)F", "bond_dissociation_enthalpy_kj_per_mol": 350}
{"substituent": "hydroxy", "molecule": "CSC(=O)CCC(=O)O", "product": "CS[C]=O + [CH2]CC(=O)O", "bond_dissociation_enthalpy_kj_per_mol": 350}
{"substituent": "H", "molecule": "CSC(=O)CCC=O", "product": "CS[C]=O + [CH2]CC=O", "bond_dissociation_enthalpy_kj_per_mol": 349}
{"substituent": "nitro", "molecule": "CSC(=O)CCC(=O)[N+](=O)[O-]", "product": "CS[C]=O + [CH2]CC(=O)[N+](=O)[O-]", "bond_dissociation_enthalpy_kj_per_mol": 350}
{"substituent": "ethyl", "molecule": "CCC(=O)CCC(=O)SC", "product": "[CH2]CC(=O)CC + CS[C]=O", "bond_dissociation_enthalpy_kj_per_mol": 353}

{"substituent": "ethyl", "molecule": "CCCCCCCN", "product": "CC[CH]CCCCN + [H]", "bond_dissociation_enthalpy_kj_per_mol": 414}
{"substituent": "methoxycarbonyl", "molecule": "COC(=O)CCCCCN", "product": "COC(=O)[CH]CCCCN + [H]", "bond_dissociation_enthalpy_kj_per_mol": 397}
{"substituent": "methyl", "molecule": "CCCCCCN", "product": "C[CH]CCCCN + [H]", "bond_dissociation_enthalpy_kj_per_mol": 413}
{"substituent": "dimethylamino", "molecule": "CN(C)CCCCCN", "product": "CN(C)[CH]CCCCN + [H]", "bond_dissociation_enthalpy_kj_per_mol": 385}
{"substituent": "vinyl", "molecule": "C=CCCCCCN", "product": "C=C[CH]CCCCN + [H]", "bond_dissociation_enthalpy_kj_per_mol": 356}
{"substituent": "nitro", "molecule": "NCCCCC[N+](=O)[O-]", "product": "NCCCC[CH][N+](=O)[O-] + [H]", "bond_dissociation_enthalpy_kj_per_mol": 406}
{"substituent": "aminomethyl", "molecule": "NCCCCCCN", "product": "NC[CH]CCCCN + [H]", "bond_dissociation_enthalpy_kj_per_mol": 416}
{"substituent": "methoxy", "molecule": "COCCCCCN", "product": "CO[CH]CCCCN + [H]", "bond_dissociation_enthalpy_kj_per_mol": 398}
{"substituent": "acetoxy", "molecule": "CC(=O)OCCCCCN", "product": "CC(=O)O[CH]CCCCN + [H]", "bond_dissociation_enthalpy_kj_per_mol": 411}
{"substituent": "cyclopropyl", "molecule": "NCCCCCC1CC1", "product": "NCCCC[CH]C1CC1 + [H]", "bond_dissociation_enthalpy_kj_per_mol": 406}
{"substituent": "mercapto", "molecule": "NCCCCCS", "product": "NCCCC[CH]S + [H]", "bond_dissociation_enthalpy_kj_per_mol": 393}
{"substituent": "methylsulfonyl", "molecule": "CS(=O)(=O)CCCCCN", "product": "CS(=O)(=O)[CH]CCCCN + [H]", "bond_dissociation_enthalpy_kj_per_mol": 421}

{"substituent": "allyl", "molecule": "C=CCC(O)(C#N)C[Si](C)(C)C", "product": "C=CCC(O)(C#N)[CH][Si](C)(C)C + [H]", "bond_dissociation_enthalpy_kj_per_mol": 410}
{"substituent": "acetoxy", "molecule": "CC(=O)OC(O)(C#N)C[Si](C)(C)C", "product": "CC(=O)OC(O)(C#N)[CH][Si](C)(C)C + [H]", "bond_dissociation_enthalpy_kj_per_mol": 419}
{"substituent": "fluoromethyl", "molecule": "C[Si](C)(C)CC(O)(C#N)CF", "product": "C[Si](C)(C)[CH]C(O)(C#N)CF + [H]", "bond_dissociation_enthalpy_kj_per_mol": 412}
{"substituent": "4-nitrophenyl", "molecule": "C[Si](C)(C)CC(O)(C#N)c1ccc([N+](=O)[O-])cc1", "product": "C[Si](C)(C)[CH]C(O)(C#N)c1ccc([N+](=O)[O-])cc1 + [H]", "bond_dissociation_enthalpy_kj_per_mol": 416}
{"substituent": "methoxymethyl", "molecule": "COCC(O)(C#N)C[Si](C)(C)C", "product": "COCC(O)(C#N)[CH][Si](C)(C)C + [H]", "bond_dissociation_enthalpy_kj_per_mol": 414}
{"substituent": "ethyl", "molecule": "CCC(O)(C#N)C[Si](C)(C)C", "product": "CCC(O)(C#N)[CH][Si](C)(C)C + [H]", "bond_dissociation_enthalpy_kj_per_mol": 417}
{"substituent": "H", "molecule": "C[Si](C)(C)CC(O)C#N", "product": "C[Si](C)(C)[CH]C(O)C#N + [H]", "bond_dissociation_enthalpy_kj_per_mol": 415}